Conformers, calculated (isolated molecules, atoms numbered as in the SMILES, hydrogens last, machine-learned potential, ±0.004 eV)

CS(=O)(=O)[C@@H](c1nnsn1)[C@H](C(=O)O)c1ccncn1:

| conformer | shape | energy above the lowest (eV) |
| --- | --- | --- |
| 1 | C1-S2-C5-C6 43°; S2-C5-C6-N7 89°; S2-C5-C11-C12 -178°; C5-C11-C12-O13 -3°; C11-C12-O14-H26 179° | 0.000 |
| 2 | C1-S2-C5-C6 86°; S2-C5-C6-N7 -77°; S2-C5-C11-C12 -167°; C5-C11-C12-O13 151°; C11-C12-O14-H26 -176° | 0.009 |
| 3 | C1-S2-C5-C6 -78°; S2-C5-C6-N7 -96°; S2-C5-C11-C12 176°; C5-C11-C12-O13 -23°; C11-C12-O14-H26 178° | 0.036 |
| 4 | C1-S2-C5-C6 -79°; S2-C5-C6-N7 72°; S2-C5-C11-C12 179°; C5-C11-C12-O13 132°; C11-C12-O14-H26 -180° | 0.091 |

CS(=O)(=O)[C@@]1(C#C[C@@H]2SCC[C@@H]2F)CCCNC1:

| conformer | shape | energy above the lowest (eV) |
| --- | --- | --- |
| 1 | C1-S2-C5-C6 -57°; S2 on C5 axial; C6 on C5 equatorial | 0.000 |
| 2 | C1-S2-C5-C6 -58°; S2 on C5 equatorial; C6 on C5 axial | 0.004 |
| 3 | C1-S2-C5-C6 44°; S2 on C5 axial; C6 on C5 equatorial; hydrogen bond N17-H···O4 2.20 Å | 0.059 |
| 4 | C1-S2-C5-C6 48° | 0.145 |
| 5 | C1-S2-C5-C6 50° | 0.164 |

CS(=O)(=O)[C@@]1(C#C[C@@H]2SCC[C@H]2F)CCCNC1:

| conformer | shape | energy above the lowest (eV) |
| --- | --- | --- |
| 1 | C1-S2-C5-C6 -56°; S2 on C5 equatorial; C6 on C5 axial | 0.000 |
| 2 | C1-S2-C5-C6 46°; S2 on C5 axial; C6 on C5 equatorial; hydrogen bond N17-H···O4 2.21 Å | 0.011 |
| 3 | C1-S2-C5-C6 -56°; S2 on C5 axial; C6 on C5 equatorial | 0.038 |
| 4 | C1-S2-C5-C6 -55°; S2 on C5 axial; C6 on C5 equatorial | 0.066 |
| 5 | C1-S2-C5-C6 50° | 0.108 |

CS(=O)(=O)[C@@]1(C#C[C@H]2SCC[C@H]2F)CCCNC1:

| conformer | shape | energy above the lowest (eV) |
| --- | --- | --- |
| 1 | C1-S2-C5-C6 -56°; S2 on C5 equatorial; C6 on C5 axial | 0.000 |
| 2 | C1-S2-C5-C6 51°; S2 on C5 axial; C6 on C5 equatorial; hydrogen bond N17-H···O3 2.25 Å | 0.014 |
| 3 | C1-S2-C5-C6 42°; S2 on C5 axial; C6 on C5 equatorial; hydrogen bond N17-H···O4 2.19 Å | 0.046 |
| 4 | C1-S2-C5-C6 47°; S2 on C5 axial; C6 on C5 equatorial; hydrogen bond N17-H···O4 2.21 Å | 0.050 |
| 5 | C1-S2-C5-C6 -58°; S2 on C5 axial; C6 on C5 equatorial | 0.078 |

CS(=O)(=O)[C@@]1(C#Cc2ccnnn2)SC[C@H]2CO[C@@]23CCCN[C@@H]31:

| conformer | shape | energy above the lowest (eV) |
| --- | --- | --- |
| 1 | C1-S2-C5-C6 48° | 0.000 |
| 2 | C1-S2-C5-C6 47° | 0.000 |
| 3 | C1-S2-C5-C6 -76° | 0.106 |
| 4 | C1-S2-C5-C6 160° | 0.130 |
| 5 | C1-S2-C5-C6 -62° | 0.183 |

CS(=O)(=O)[C@@]1(C#Cc2ccnnn2)SC[C@H]2CO[C@@]23CCCN[C@H]31:

| conformer | shape | energy above the lowest (eV) |
| --- | --- | --- |
| 1 | C1-S2-C5-C6 -165°; hydrogen bond N23-H···O4 2.21 Å | 0.000 |
| 2 | C1-S2-C5-C6 69°; hydrogen bond N23-H···O3 2.16 Å | 0.108 |
| 3 | C1-S2-C5-C6 -45°; hydrogen bond N23-H···O3 2.26 Å | 0.109 |